Conformers, computed (gas phase, atoms numbered as in the SMILES, hydrogens last, ±0.4 kJ/mol)

C[C@]1(NC(=O)N[C@@H]2C[C@H](CCO)C[C@]2(F)Cl)C[C@@H](CN)[C@@H]1Br:

{"conformer": "1", "shape": "C1-C2-N3-C4 -70°; C2-N3-C4-O5 -12°; N3-C4-N6-C7 171°; C4-N6-C7-C8 -78°; C8-C9-C10-C11 173°", "energy_above_the_lowest_kj_per_mol": 0.0}
{"conformer": "2", "shape": "C1-C2-N3-C4 53°; C2-N3-C4-O5 -157°; N3-C4-N6-C7 -176°; C4-N6-C7-C8 -132°; C8-C9-C10-C11 63°", "energy_above_the_lowest_kj_per_mol": 0.4}
{"conformer": "3", "shape": "C1-C2-N3-C4 -70°; C2-N3-C4-O5 -10°; N3-C4-N6-C7 170°; C4-N6-C7-C8 -77°; C8-C9-C10-C11 173°", "energy_above_the_lowest_kj_per_mol": 0.9}
{"conformer": "4", "shape": "C1-C2-N3-C4 179°; C2-N3-C4-O5 5°; N3-C4-N6-C7 -15°; C4-N6-C7-C8 -150°; C8-C9-C10-C11 64°", "energy_above_the_lowest_kj_per_mol": 1.5}
{"conformer": "5", "shape": "C1-C2-N3-C4 -70°; C2-N3-C4-O5 -11°; N3-C4-N6-C7 170°; C4-N6-C7-C8 -75°; C8-C9-C10-C11 165°", "energy_above_the_lowest_kj_per_mol": 3.1}

O=[N+]([O-])C#CCCO:

{"conformer": "1", "shape": "C5-C6-C7-O8 -62°; C6-C7-O8-H13 67°", "energy_above_the_lowest_kj_per_mol": 0.0}
{"conformer": "2", "shape": "C5-C6-C7-O8 180°; C6-C7-O8-H13 -179°", "energy_above_the_lowest_kj_per_mol": 2.7}
{"conformer": "3", "shape": "C5-C6-C7-O8 66°; C6-C7-O8-H13 -171°", "energy_above_the_lowest_kj_per_mol": 4.5}
{"conformer": "4", "shape": "C5-C6-C7-O8 178°; C6-C7-O8-H13 76°", "energy_above_the_lowest_kj_per_mol": 4.7}

S=C(CCc1ccccc1)c1ccc(Cl)cc1:

{"conformer": "1", "shape": "S1-C2-C3-C4 -72°; C2-C3-C4-C5 -65°; C3-C4-C5-C6 -86°; S1-C2-C11-C12 159°", "energy_above_the_lowest_kj_per_mol": 0.0}
{"conformer": "2", "shape": "S1-C2-C3-C4 92°; C2-C3-C4-C5 68°; C3-C4-C5-C6 -95°; S1-C2-C11-C12 164°", "energy_above_the_lowest_kj_per_mol": 0.7}
{"conformer": "3", "shape": "S1-C2-C3-C4 -114°; C2-C3-C4-C5 58°; C3-C4-C5-C6 -100°; S1-C2-C11-C12 -158°", "energy_above_the_lowest_kj_per_mol": 3.4}
{"conformer": "4", "shape": "S1-C2-C3-C4 -104°; C2-C3-C4-C5 -179°; C3-C4-C5-C6 86°; S1-C2-C11-C12 -171°", "energy_above_the_lowest_kj_per_mol": 4.3}

CNc1cn[nH]c1C(=O)Oc1ccccn1:

{"conformer": "1", "shape": "C1-N2-C3-C4 22°; N6-C7-C8-O9 -176°; C7-C8-O10-C11 -179°; C8-O10-C11-C12 -53°; hydrogen bond N2-H···O9 2.29 Å", "energy_above_the_lowest_kj_per_mol": 0.0}
{"conformer": "2", "shape": "C1-N2-C3-C4 -21°; N6-C7-C8-O9 0°; C7-C8-O10-C11 -177°; C8-O10-C11-C12 -47°", "energy_above_the_lowest_kj_per_mol": 0.5}